Computed forces (±0.009 eV/Å), one bond to hydrogen stretched or pressed. Atoms in the order of the SMILES, hydrogens last

molecule	bond	relaxed length (Å)	length (Å)	force on H, away from its neighbour (eV/Å)	energy above the relaxed shape (eV)
NC(=O)C/N=C\c1ccc(F)cc1	C8–H19	1.081	0.952	6.634	0.378
CN(C)C(=O)C(=O)P(C)C	C1–H13	1.084	1.193	-2.767	0.166